Isomers, computed (gas phase, 298.15 K, ±0.2 kcal/mol)

C10H13NO

isomer: enthalpy above the lowest of these (kcal/mol)
- C=C/C=C(\C#N)C(=O)C(C)(C)C: 0.0
- C=C/C=C(/C#N)C(=O)C(C)(C)C: 2.9

C12H13FO

- O[C@H]1CCC=C[C@@H]1c1ccc(F)cc1: 0.0
- O[C@H]1CCC=C[C@H]1c1ccc(F)cc1: 0.9

C6H8F5NO

- CN(/C=C/C(F)F)COC(F)(F)F: 0.0
- CN(/C=C\C(F)F)COC(F)(F)F: 4.7